**Electron affinities of radicals (calculated, gas phase, 298.15 K, from a machine-learned potential, ±0.02 eV)**

radical: anion; electron affinity (eV)
CS[CH]S(=O)(=O)NCO: CS[CH-]S(=O)(=O)NCO; 2.440
CSCS(=O)(=O)NC[O]: CSCS(=O)(=O)NC[O-]; 3.123
CSCS(=O)(=O)[N]CO: CSCS(=O)(=O)[N-]CO; 3.508